Computed proton affinities (isolated molecules, 298.15 K, machine-learned potential, ±2 kJ/mol)

**C=CCOC(=O)COS(C)(=O)=O**

{"ion_formed": "C=CCOC(=[OH+])COS(C)(=O)=O", "atom": "O", "proton_affinity_kj_per_mol": 857}

**C=CCOC(=O)CP(C)C**

{"ion_formed": "C=CCOC(=O)C[PH+](C)C", "atom": "P", "proton_affinity_kj_per_mol": 957}
{"ion_formed": "C=CCOC(=[OH+])CP(C)C", "atom": "O", "proton_affinity_kj_per_mol": 864}
{"ion_formed": "C=CC[OH+]C(=O)CP(C)C", "atom": "O", "proton_affinity_kj_per_mol": 799}

**C=CCOC(=O)CS**

{"ion_formed": "C=CCOC(=[OH+])CS", "atom": "O", "proton_affinity_kj_per_mol": 824}
{"ion_formed": "C=CC[OH+]C(=O)CS", "atom": "O", "proton_affinity_kj_per_mol": 770}

**C=CCOC(=O)CS(C)(=O)=O**

{"ion_formed": "C=CCOC(=[OH+])CS(C)(=O)=O", "atom": "O", "proton_affinity_kj_per_mol": 842}
{"ion_formed": "C=CCOC(=O)CS(C)(=O)=[OH+]", "atom": "O", "proton_affinity_kj_per_mol": 836}

**C=CCOC(=O)CSC**

{"ion_formed": "C=CCOC(=[OH+])CSC", "atom": "O", "proton_affinity_kj_per_mol": 858}
{"ion_formed": "C=CCOC(=O)C[SH+]C", "atom": "S", "proton_affinity_kj_per_mol": 845}
{"ion_formed": "C=CC[OH+]C(=O)CSC", "atom": "O", "proton_affinity_kj_per_mol": 787}

**C=CCOC(=O)C[N+](=O)[O-]**

{"ion_formed": "C=CCOC(=[OH+])C[N+](=O)[O-]", "atom": "O", "proton_affinity_kj_per_mol": 816}